Geometry, calculated (gas phase, Å, at the energy minimum)

47
C16H25N3O2S
H 4.100 -0.502 -1.919
H -1.548 1.834 1.612
H -0.741 -1.162 -0.330
H -0.546 -2.270 2.133
H -5.027 0.099 1.020
H 2.333 2.870 -0.146
N 0.848 0.805 0.927
C -3.625 -0.730 -0.401
H -0.891 -2.873 -0.032
H 1.107 -0.533 2.481
O -5.307 -2.028 -1.559
C -4.941 -0.968 -1.109
H 2.826 0.373 1.542
H 6.147 2.172 -0.564
C -1.791 -1.535 -2.639
H 4.726 -0.066 -0.342
H -3.983 -1.137 1.687
H -1.251 -0.075 3.141
H -5.594 -0.080 -1.169
H 1.898 0.530 -1.347
H -2.257 -2.000 2.157
N -2.516 -2.378 -1.887
C -1.335 -1.658 1.691
S 4.459 2.608 0.983
C 5.125 2.525 -0.703
H -3.367 -2.686 -2.336
H 2.219 2.825 1.604
O -3.253 0.801 1.553
C -1.047 -0.192 2.073
H 5.024 1.498 -2.547
H -1.643 0.766 0.239
C 0.421 0.044 1.846
C 2.290 0.874 0.724
H 3.479 2.107 -2.023
N -1.115 -0.814 -3.250
C -2.731 -1.976 -0.481
H 5.176 3.533 -1.114
C 2.583 0.146 -0.586
C -1.355 -1.910 0.180
C -3.999 -0.270 1.022
C 4.384 1.609 -1.669
C 4.014 0.230 -1.116
H -3.157 0.112 -0.924
C -1.859 0.838 1.306
H 2.316 -0.903 -0.437
C 2.689 2.349 0.743
H -3.287 -2.803 -0.037
SMILES: N#CN[C@H]1CC[C@@H](/C=N/[C@H]2CCCCSC2)COC[C@@H]1C=O

36
C12H18N4OS
H 0.159 -3.050 -3.122
C 0.732 2.547 -0.185
C -0.614 -1.138 -2.471
N -1.329 2.283 1.011
H -1.136 5.344 -0.030
N 0.246 -0.479 -0.282
C 0.763 -1.792 -0.047
H 0.264 -0.658 -2.907
C -0.931 -0.451 -1.158
H -1.442 -1.000 -3.166
H 1.237 -3.648 -1.094
H 2.760 -1.169 0.450
S 2.254 1.929 -0.799
H -1.175 -0.066 3.966
C -0.817 4.321 0.112
H -1.183 0.594 -1.335
H -1.279 -3.167 -2.121
C 0.102 0.334 0.940
O -0.194 -2.838 0.236
C 0.391 3.867 -0.406
H 2.396 -2.873 0.770
N -1.661 3.555 0.793
H -1.793 -0.928 -0.682
C 0.502 -2.851 -1.028
C -0.893 -0.229 1.953
H -0.649 -1.280 2.102
C 1.999 -1.862 0.806
N -0.741 0.468 3.226
H -1.904 -0.179 1.544
H -1.226 1.355 3.175
H 1.035 4.525 -0.972
H 1.797 0.656 -0.862
C -0.342 -2.622 -2.254
H 1.080 0.352 1.428
C -0.183 1.775 0.565
H 1.775 -1.626 1.846
SMILES: C[C@]12O[C@H]1CCCN2[C@H](CN)c1nnccc1S

36
C12H18N4OS
O 0.359 -1.542 -2.252
H 0.896 -2.832 1.580
H -3.194 1.480 1.647
H -0.248 1.460 -1.241
C -1.752 1.747 0.236
H -1.128 -3.037 -2.198
H -1.676 1.542 2.244
N 1.450 2.625 2.548
C 0.099 -3.205 -0.387
C 2.707 2.536 2.132
H -1.602 2.833 0.270
H 0.833 -3.918 -0.766
N -2.242 1.180 1.486
C 2.082 1.457 0.106
N 0.487 2.147 1.760
H 4.117 1.903 0.631
C -0.786 -1.013 -1.454
C 0.758 1.587 0.583
H 1.590 -0.146 -1.557
H 3.446 2.938 2.810
H -2.797 -0.379 -1.807
H -1.966 -1.056 -3.222
H -2.493 1.544 -0.537
H 1.650 -1.869 0.309
C -0.495 -2.447 -1.540
H -0.709 -3.785 0.066
H -1.225 -1.526 1.291
H -1.584 0.572 -2.675
C 0.701 -2.278 0.661
C -1.849 -0.431 -2.341
C -0.435 1.108 -0.221
H 0.113 -0.484 1.714
C 3.077 1.962 0.921
S 2.536 0.806 -1.458
C -0.267 -1.137 0.933
N -0.453 -0.343 -0.273
SMILES: C[C@]12O[C@H]1CCCN2[C@@H](CN)c1nnccc1S

28
C12H9N3O3S
C 1.522 -0.313 1.629
H -2.964 -0.999 -3.815
N -0.036 3.938 1.909
C -2.340 -1.369 -3.015
H -1.679 0.553 -2.366
H -0.534 1.651 -0.998
C 0.667 -2.464 0.748
C -0.867 -2.479 -1.115
C -1.624 -0.513 -2.205
H 1.331 -3.995 1.656
H -0.150 -4.245 -0.106
C -0.843 -1.073 -1.196
H 0.480 4.570 2.505
N -1.599 -3.259 -1.946
H 2.101 -0.865 2.353
C 0.802 1.746 0.642
C 0.022 1.077 -0.271
O 0.164 3.922 -0.580
C -0.097 -3.164 -0.125
C -0.034 -0.328 -0.254
O 2.194 3.913 0.877
O 1.429 -3.042 1.712
N -2.328 -2.709 -2.885
H -0.948 4.288 1.653
S 0.855 3.508 0.598
C 0.721 -1.023 0.712
C 1.567 1.061 1.597
H 2.189 1.613 2.287
SMILES: NS(=O)(=O)c1ccc2c(O)cc3nnccc3c2c1

24
C10H11NO2
H 4.410 -0.665 -0.979
H -3.577 1.420 1.514
N -3.938 0.605 -0.980
H -1.533 1.139 2.855
C -2.708 0.940 1.082
H 2.362 -2.189 -0.325
C -0.489 -0.312 -0.015
C 2.827 -0.208 0.357
C 0.677 -0.973 -0.664
C -1.640 -0.133 -0.782
H 1.548 -1.702 1.190
C -0.441 0.141 1.304
C 1.862 -1.378 0.203
H -1.642 -0.491 -1.804
O 2.900 0.409 1.395
H 4.161 1.074 -0.705
H -4.528 1.373 -0.708
H 0.456 0.037 1.897
C -2.761 0.488 -0.242
H 3.049 0.129 -1.747
H -3.808 0.575 -1.977
O 0.708 -1.173 -1.862
C -1.559 0.773 1.838
C 3.664 0.120 -0.847
SMILES: CC(=O)CC(=O)c1cccc(N)c1

23
C9H11N3
H 2.493 1.243 1.861
C -0.396 -0.859 -2.164
N -1.720 -0.268 -2.002
H -0.484 -1.609 -2.950
H -2.030 0.138 -2.876
C -0.010 -1.595 -0.875
N 0.692 0.030 -2.555
C -0.940 -0.360 1.116
H -1.899 -0.817 0.913
C 0.151 -0.671 0.299
C 1.387 -0.084 0.582
C 1.534 0.796 1.644
C 0.581 2.003 3.552
H -1.686 0.486 -1.326
C 0.433 1.100 2.447
H 2.240 -0.325 -0.038
H -0.787 -2.327 -0.662
H 0.780 0.789 -1.890
N 0.702 2.731 4.444
H 0.926 -2.120 -1.058
H 0.493 0.449 -3.454
H -1.653 0.751 2.812
C -0.807 0.519 2.182
SMILES: N#Cc1ccc(CC(N)N)cc1